Calculated conformers (gas phase, atoms numbered as in the SMILES, hydrogens last, machine-learned potential, ±0.1 kcal/mol)

C=C[C@H](CF)N/C=C\[C@@H]1CO1:

conformer: shape | relative energy (kcal/mol)
1: C1-C2-C3-C4 120°; C2-C3-C4-F5 -66°; C2-C3-N6-C7 -75°; C3-N6-C7-C8 155°; C7-C8-C9-C10 51°; hydrogen bond N6-H···O11 2.07 Å | 0.00
2: C1-C2-C3-C4 -113°; C2-C3-C4-F5 -180°; C2-C3-N6-C7 -63°; C3-N6-C7-C8 -153°; C7-C8-C9-C10 78°; hydrogen bond N6-H···O11 2.05 Å | 0.26
3: C1-C2-C3-C4 -120°; C2-C3-C4-F5 -63°; C2-C3-N6-C7 -68°; C3-N6-C7-C8 154°; C7-C8-C9-C10 54°; hydrogen bond N6-H···O11 2.06 Å | 0.28
4: C1-C2-C3-C4 132°; C2-C3-C4-F5 61°; C2-C3-N6-C7 -160°; C3-N6-C7-C8 -157°; C7-C8-C9-C10 76°; hydrogen bond N6-H···O11 2.05 Å | 0.70
5: C1-C2-C3-C4 -116°; C2-C3-C4-F5 69°; C2-C3-N6-C7 -158°; C3-N6-C7-C8 158°; C7-C8-C9-C10 52°; hydrogen bond N6-H···O11 2.06 Å | 1.59

C[Si](C)(C)COC(=S)COc1ccccc1:

1: C1-Si2-C5-O6 -52°; Si2-C5-O6-C7 -98°; C5-O6-C7-S8 -2°; O6-C7-C9-O10 -25°; C7-C9-O10-C11 -68° | 0.00
2: C1-Si2-C5-O6 63°; Si2-C5-O6-C7 -168°; C5-O6-C7-S8 -3°; O6-C7-C9-O10 -16°; C7-C9-O10-C11 -69° | 0.15
3: C1-Si2-C5-O6 -59°; Si2-C5-O6-C7 -102°; C5-O6-C7-S8 1°; O6-C7-C9-O10 19°; C7-C9-O10-C11 70° | 1.96

COCC(=O)N[C@]1(Cl)OCC[C@H]1NC(C)=O:

1: C1-O2-C3-C4 -80°; O2-C3-C4-O5 159°; C3-C4-N6-C7 170°; C4-N6-C7-Cl8 -59°; C11-C12-N13-C14 -67°; hydrogen bond N13-H···O5 1.98 Å | 0.00
2: C1-O2-C3-C4 84°; O2-C3-C4-O5 -167°; C3-C4-N6-C7 169°; C4-N6-C7-Cl8 -59°; C11-C12-N13-C14 -68°; hydrogen bond N13-H···O5 1.99 Å | 0.28
3: C1-O2-C3-C4 -179°; O2-C3-C4-O5 179°; C3-C4-N6-C7 172°; C4-N6-C7-Cl8 -73°; C11-C12-N13-C14 40°; hydrogen bond N13-H···O5 2.25 Å | 1.00
4: C1-O2-C3-C4 -175°; O2-C3-C4-O5 -171°; C3-C4-N6-C7 -178°; C4-N6-C7-Cl8 62°; C11-C12-N13-C14 -160°; hydrogen bond N6-H···O16 2.13 Å | 1.69
5: C1-O2-C3-C4 -179°; O2-C3-C4-O5 -179°; C3-C4-N6-C7 -176°; C4-N6-C7-Cl8 177°; C11-C12-N13-C14 -94° | 1.89